## Computed conformers (gas phase, atoms numbered as in the SMILES, hydrogens last, machine-learned potential, ±0.004 eV)

### COC(=O)[C@@H]1C[C@H](N)CCN(C)C1

conformer: shape | ΔE (eV)
1: C1-O2-C3-O4 1°; O2-C3-C5-C6 -168°; C6-C7-N8-H21 -64° | 0.000
2: C1-O2-C3-O4 1°; O2-C3-C5-C6 79°; C6-C7-N8-H21 60° | 0.017
3: C1-O2-C3-O4 -9°; O2-C3-C5-C6 -51°; C6-C7-N8-H21 160° | 0.025
4: C1-O2-C3-O4 1°; O2-C3-C5-C6 -161°; C6-C7-N8-H21 54° | 0.026
5: C1-O2-C3-O4 0°; O2-C3-C5-C6 -117°; C6-C7-N8-H21 177° | 0.047

### CS[C@@H]1CCC[C@H](P(C)C)C1

1: C1-S2-C3-C4 -169°; C6-C7-P8-C9 169°; S2 on C3 equatorial; P8 on C7 equatorial | 0.000
2: C1-S2-C3-C4 -70°; C6-C7-P8-C9 169°; S2 on C3 equatorial; P8 on C7 equatorial | 0.003
3: C1-S2-C3-C4 -168°; C6-C7-P8-C9 -79°; S2 on C3 equatorial; P8 on C7 equatorial | 0.035
4: C1-S2-C3-C4 -169°; C6-C7-P8-C9 55°; S2 on C3 equatorial; P8 on C7 equatorial | 0.036
5: C1-S2-C3-C4 -70°; C6-C7-P8-C9 -80°; S2 on C3 equatorial; P8 on C7 equatorial | 0.039

### CCC(=O)/C=C(/O)C(F)(F)F

1: C1-C2-C3-O4 -1°; C2-C3-C5-C6 -179°; C5-C6-O7-H18 -180°; C5-C6-C8-F9 180° | 0.000
2: C1-C2-C3-O4 2°; C2-C3-C5-C6 169°; C5-C6-O7-H18 174°; C5-C6-C8-F9 -171° | 0.002
3: C1-C2-C3-O4 -102°; C2-C3-C5-C6 -179°; C5-C6-O7-H18 -180°; C5-C6-C8-F9 -63° | 0.049
4: C1-C2-C3-O4 17°; C2-C3-C5-C6 62°; C5-C6-O7-H18 -157°; C5-C6-C8-F9 25° | 0.092

### CCC(=O)/C=C(\O)C(F)(F)F

1: C1-C2-C3-O4 -1°; C2-C3-C5-C6 180°; C5-C6-O7-H18 0°; C5-C6-C8-F9 120°; hydrogen bond O7-H···O4 1.67 Å | 0.000
2: C1-C2-C3-O4 68°; C2-C3-C5-C6 179°; C5-C6-O7-H18 0°; C5-C6-C8-F9 -120°; hydrogen bond O7-H···O4 1.65 Å | 0.048

### C(=N/[C@@]12C[C@@H]1CS2)/[C@@H]1CCCNC1

1: C1-N2-C3-C4 135°; N2-C1-C8-C9 -136°; C1 on C8 equatorial | 0.000
2: C1-N2-C3-C4 -143°; N2-C1-C8-C9 -115°; C1 on C8 equatorial | 0.166
3: C1-N2-C3-C4 -139°; N2-C1-C8-C9 -122°; C1 on C8 equatorial | 0.166
4: C1-N2-C3-C4 -70°; N2-C1-C8-C9 -88°; C1 on C8 equatorial | 0.228

### C(=N/[C@@]12C[C@@H]1CS2)/[C@H]1CCCNC1

1: C1-N2-C3-C4 132°; N2-C1-C8-C9 109°; C1 on C8 equatorial | 0.000
2: C1-N2-C3-C4 134°; N2-C1-C8-C9 103°; C1 on C8 axial | 0.084
3: C1-N2-C3-C4 -138°; N2-C1-C8-C9 119°; C1 on C8 equatorial | 0.155
4: C1-N2-C3-C4 122°; N2-C1-C8-C9 -44°; C1 on C8 equatorial | 0.210
5: C1-N2-C3-C4 -138°; N2-C1-C8-C9 115°; C1 on C8 axial | 0.251